# Conformers, computed (gas phase, atoms numbered as in the SMILES, hydrogens last, machine-learned potential, ±0.4 kJ/mol)

## NCC(=O)OC(=O)CS

conformer: shape | relative energy (kJ/mol)
- 1: H10-N1-C2-C3 -60°; N1-C2-C3-O4 -5°; C2-C3-O5-C6 166°; C3-O5-C6-O7 148°; O5-C6-C8-S9 -46° | 0.0
- 2: H10-N1-C2-C3 60°; N1-C2-C3-O4 -14°; C2-C3-O5-C6 36°; C3-O5-C6-O7 16°; O5-C6-C8-S9 73° | 1.2
- 3: H10-N1-C2-C3 56°; N1-C2-C3-O4 -3°; C2-C3-O5-C6 173°; C3-O5-C6-O7 140°; O5-C6-C8-S9 117° | 2.9
- 4: H10-N1-C2-C3 155°; N1-C2-C3-O4 147°; C2-C3-O5-C6 -42°; C3-O5-C6-O7 -27°; O5-C6-C8-S9 159° | 3.5
- 5: H10-N1-C2-C3 161°; N1-C2-C3-O4 -17°; C2-C3-O5-C6 164°; C3-O5-C6-O7 151°; O5-C6-C8-S9 -49° | 5.6

## NCC(=O)OC(=O)Cc1ccc(F)cc1

- 1: H16-N1-C2-C3 59°; N1-C2-C3-O4 3°; C2-C3-O5-C6 -161°; C3-O5-C6-O7 -141°; O5-C6-C8-C9 39° | 0.0
- 2: H16-N1-C2-C3 60°; N1-C2-C3-O4 134°; C2-C3-O5-C6 159°; C3-O5-C6-O7 143°; O5-C6-C8-C9 -41° | 2.4
- 3: H16-N1-C2-C3 56°; N1-C2-C3-O4 13°; C2-C3-O5-C6 -38°; C3-O5-C6-O7 -18°; O5-C6-C8-C9 -76° | 5.1
- 4: H16-N1-C2-C3 -58°; N1-C2-C3-O4 1°; C2-C3-O5-C6 176°; C3-O5-C6-O7 130°; O5-C6-C8-C9 135° | 7.3

## NCC(=O)OC(=O)Cc1ccccc1

- 1: H15-N1-C2-C3 58°; N1-C2-C3-O4 2°; C2-C3-O5-C6 -156°; C3-O5-C6-O7 -142°; O5-C6-C8-C9 37° | 0.0
- 2: H15-N1-C2-C3 -52°; N1-C2-C3-O4 8°; C2-C3-O5-C6 72°; C3-O5-C6-O7 8°; O5-C6-C8-C9 75° | 4.4
- 3: H15-N1-C2-C3 -159°; N1-C2-C3-O4 16°; C2-C3-O5-C6 -156°; C3-O5-C6-O7 -143°; O5-C6-C8-C9 40° | 6.0
- 4: H15-N1-C2-C3 54°; N1-C2-C3-O4 -4°; C2-C3-O5-C6 173°; C3-O5-C6-O7 138°; O5-C6-C8-C9 -147° | 10.1
- 5: H15-N1-C2-C3 39°; N1-C2-C3-O4 -24°; C2-C3-O5-C6 32°; C3-O5-C6-O7 17°; O5-C6-C8-C9 79° | 10.7